Computed reaction energies (isolated molecules, 298.15 K, machine-learned potential, ±0.04 eV):

| reaction | heat of reaction (eV) | ΔG (eV) | log10 K |
| --- | --- | --- | --- |
| CC(=O)Nc1cc(F)nc(Br)c1 + ClCl ⇌ CC(=O)Nc1cc(Br)nc(F)c1Cl + Cl | -1.150 | -1.124 | 19.0 |
| CC(=O)Nc1cc(F)nc(Br)c1 + O[N+](=O)[O-] ⇌ CC(=O)Nc1cc(Br)nc(F)c1[N+](=O)[O-] + O | -0.949 | -0.872 | 14.7 |
| CC(=O)Nc1cc(N)nc(C2CC2)c1 + O[N+](=O)[O-] ⇌ CC(=O)Nc1cc(N)nc(C2CC2)c1[N+](=O)[O-] + O | -1.126 | -1.048 | 17.7 |
| CC(=O)Nc1cc(N)nc(C2CC2)c1 + O ⇌ CC(=O)O + Nc1cc(N)nc(C2CC2)c1 | 0.118 | 0.057 | -1.0 |